**Computed conformers (isolated molecules, atoms numbered as in the SMILES, hydrogens last, ±0.1 kcal/mol)**

C/C(=C/C(=O)O)CCO:

| conformer | shape | ΔE (kcal/mol) |
| --- | --- | --- |
| 1 | C2-C3-C4-O5 17°; C3-C4-O6-H14 -178°; C1-C2-C7-C8 85°; C2-C7-C8-O9 58°; C7-C8-O9-H19 37°; hydrogen bond O9-H···O5 1.99 Å | 0.00 |
| 2 | C2-C3-C4-O5 8°; C3-C4-O6-H14 -180°; C1-C2-C7-C8 96°; C2-C7-C8-O9 -62°; C7-C8-O9-H19 176° | 1.56 |
| 3 | C2-C3-C4-O5 8°; C3-C4-O6-H14 -180°; C1-C2-C7-C8 95°; C2-C7-C8-O9 -180°; C7-C8-O9-H19 -69° | 1.81 |
| 4 | C2-C3-C4-O5 8°; C3-C4-O6-H14 -179°; C1-C2-C7-C8 94°; C2-C7-C8-O9 -63°; C7-C8-O9-H19 -73° | 2.31 |

C/C(=C\C(=O)O)CCO:

| conformer | shape | ΔE (kcal/mol) |
| --- | --- | --- |
| 1 | C2-C3-C4-O5 -7°; C3-C4-O6-H14 179°; C1-C2-C7-C8 70°; C2-C7-C8-O9 65°; C7-C8-O9-H19 -53° | 0.00 |
| 2 | C2-C3-C4-O5 3°; C3-C4-O6-H14 -180°; C1-C2-C7-C8 -54°; C2-C7-C8-O9 -54°; C7-C8-O9-H19 -56° | 0.84 |
| 3 | C2-C3-C4-O5 -7°; C3-C4-O6-H14 179°; C1-C2-C7-C8 64°; C2-C7-C8-O9 -179°; C7-C8-O9-H19 -179° | 1.07 |
| 4 | C2-C3-C4-O5 -7°; C3-C4-O6-H14 179°; C1-C2-C7-C8 63°; C2-C7-C8-O9 -178°; C7-C8-O9-H19 -66° | 1.15 |
| 5 | C2-C3-C4-O5 6°; C3-C4-O6-H14 -180°; C1-C2-C7-C8 -175°; C2-C7-C8-O9 179°; C7-C8-O9-H19 180° | 1.29 |